Calculated reaction enthalpies from bond strengths (isolated molecules, 298.15 K, bond dissociation enthalpies in kcal/mol, ±0.6 kcal/mol):

CC(=O)CCC(=O)Cc1ccc(F)cc1 + [H][H] -> F + CC(=O)CCC(=O)Cc1ccccc1: ΔH -18.6 kcal/mol
  broken: F-C in CC(=O)CCC(=O)Cc1ccc(F)cc1 126.5, H-H in [H][H] 104.1
  formed: F-H in F 136.3, C-H in CC(=O)CCC(=O)Cc1ccccc1 112.9